## Computed conformers of O=C(N[C@@]12CCC[C@@H]1CCNC2)c1nc(C(F)F)n[nH]1 (gas phase, atoms numbered as in the SMILES, hydrogens last, ±0.4 kJ/mol)

conformer,shape,relative energy (kJ/mol)
1,O1-C2-N3-C4 1°; C2-N3-C4-C5 64°; O1-C2-C13-N14 -178°; N14-C15-C16-F17 -59°; N3 on C4 equatorial; C5 on C4 axial; C7 on C8 equatorial,0.0
2,O1-C2-N3-C4 -1°; C2-N3-C4-C5 -169°; O1-C2-C13-N14 -179°; N14-C15-C16-F17 -60°; N3 on C4 equatorial; C5 on C4 axial; C7 on C8 equatorial,0.3
3,O1-C2-N3-C4 -7°; C2-N3-C4-C5 58°; O1-C2-C13-N14 179°; N14-C15-C16-F17 -56°; N3 on C4 axial; C5 on C4 equatorial; C7 on C8 axial,2.4
4,O1-C2-N3-C4 -1°; C2-N3-C4-C5 64°; O1-C2-C13-N14 178°; N14-C15-C16-F17 95°; N3 on C4 equatorial; C5 on C4 axial; C7 on C8 equatorial,4.9
5,O1-C2-N3-C4 -1°; C2-N3-C4-C5 63°; O1-C2-C13-N14 -179°; N14-C15-C16-F17 154°; N3 on C4 equatorial; C5 on C4 axial; C7 on C8 equatorial,8.4